A relaxed molecule: calculated positions (pm); atoms in no particular order

21
C4H13NO2Si
H 43.2 -280.5 -207.3
C -114.9 83.3 15.0
H -62.4 -225.2 56.7
N 47.7 -230.8 -119.5
C -13.7 -98.8 -130.7
H 44.5 -27.6 -189.4
H 82.1 278.5 32.0
H -129.9 346.3 -56.3
H -111.9 -109.9 -176.3
O 100.8 -22.4 55.9
H 218.0 8.6 216.7
H 18.5 215.2 -190.6
C -32.5 -44.3 10.5
Si -30.8 236.7 -53.1
C 112.1 11.4 193.1
H 145.1 -220.9 -94.5
H 58.6 -60.1 255.5
H -142.8 102.9 118.8
H 74.4 112.0 212.9
H -208.7 66.2 -38.1
O -97.3 -140.5 88.5

Bonds of each atom but hydrogen, with their lengths:
C2: C13 152.0, Si14 187.7, H18 109.3, H20 109.1
N4: H1 101.0, C5 146.0, H16 101.0
C5: N4 146.0, H6 109.1, H9 108.8, C13 152.5
O10: C13 142.5, C15 141.8
C13: C2 152.0, C5 152.5, O10 142.5, O21 139.8
Si14: C2 187.7, H7 147.4, H8 147.8, H12 147.6
C15: O10 141.8, H11 108.5, H17 108.9, H19 109.2
O21: H3 97.0, C13 139.8

SMILES: CO[C@](O)(CN)C[SiH3]

Atoms in the order of the SMILES: C15, O10, C13, O21, C5, N4, C2, Si14